Calculated positions (Å) and forces (meV/Å, ±9), one bond to hydrogen stretched or pressed. Atoms in the order of the SMILES, hydrogens last

| molecule | bond | relaxed length (Å) | length (Å) | force on H, away from its neighbour (meV/Å) | energy above the relaxed shape (meV) |
| --- | --- | --- | --- | --- | --- |
| C#CCC/C=C\C=O | C5–H14 | 1.085 | 0.999 | 3785 | 150 |
| C=CO[C@H](/C=C/SC)COC | C9–H21 | 1.096 | 1.206 | -2508 | 153 |
| COC(=O)/C=C\COc1ccccc1 | C7–H21 | 1.092 | 0.962 | 6264 | 360 |
| C[S@](=O)[C@@H](O)CC(=O)CC=O | C4–H15 | 1.093 | 1.005 | 3658 | 146 |
| C=C(C)CC=C=C[SiH3] | C3–H12 | 1.092 | 1.005 | 3682 | 148 |
| CC/C=C/C=C\C=C/S(C)(=O)=O | C2–H17 | 1.090 | 0.959 | 6355 | 367 |
| C#CCC(=O)SCS(C)(=O)=O | C7–H15 | 1.090 | 1.416 | -4565 | 1011 |

C#CCC/C=C\C=O:

atom x y z Fx Fy Fz
C1 0.286 1.535 2.030 -8 47 9
C2 0.471 0.382 1.732 2 -28 -2
C3 0.655 -1.007 1.319 11 -17 -2
C4 -0.098 -1.317 0.013 -67 51 9
C5 0.484 -0.567 -1.145 -3159 1272 1229
C6 -0.011 0.532 -1.731 -82 48 34
C7 -1.252 1.208 -1.335 27 -12 -23
O8 -1.650 2.214 -1.885 -15 29 -8
H9 0.133 2.550 2.301 -1 -14 -4
H10 0.297 -1.669 2.108 0 6 -3
H11 1.720 -1.209 1.191 -4 2 2
H12 -1.152 -1.094 0.150 -5 -17 18
H13 -0.013 -2.387 -0.183 7 -12 3
H14 1.357 -0.916 -1.482 3299 -1337 -1287
H15 0.520 0.999 -2.551 -1 -13 12
H16 -1.822 0.772 -0.502 -4 -5 13

C=CO[C@H](/C=C/SC)COC:

atom x y z Fx Fy Fz
C1 2.896 -0.109 -0.496 -6 -42 -1
C2 2.297 1.046 -0.210 0 40 8
O3 1.084 1.241 0.367 5 -22 5
C4 0.404 0.098 0.863 -86 88 -62
C5 -0.327 -0.667 -0.201 7 -4 7
C6 -0.462 -0.237 -1.456 -6 -22 15
S7 -1.464 -1.046 -2.639 8 2 -1
C8 -0.517 -0.674 -4.126 -4 -15 -10
C9 -0.552 0.636 1.915 -1514 1229 -931
O10 -1.206 -0.462 2.501 23 176 -107
C11 -2.137 -0.051 3.475 0 14 50
H12 2.442 -1.072 -0.323 8 15 -2
H13 3.878 -0.077 -0.939 8 4 -5
H14 2.759 1.999 -0.426 -10 -16 1
H15 1.122 -0.561 1.362 -10 9 16
H16 -0.792 -1.589 0.123 -8 -2 -3
H17 0.012 0.681 -1.780 8 21 -9
H18 -0.394 0.401 -4.239 -1 16 2
H19 0.454 -1.160 -4.101 2 -4 3
H20 -1.090 -1.054 -4.969 1 0 3
H21 -1.342 1.382 1.391 1657 -1531 1095
H22 0.014 1.199 2.666 -87 64 -45
H23 -1.644 0.502 4.281 -13 -8 -13
H24 -2.910 0.586 3.035 15 -5 -16
H25 -2.597 -0.945 3.882 3 -8 2

COC(=O)/C=C\COc1ccccc1:

atom x y z Fx Fy Fz
C1 5.244 -0.018 -0.491 -33 10 -9
O2 4.445 0.389 0.626 3 3 -13
C3 3.122 0.283 0.429 5 5 8
O4 2.631 -0.119 -0.601 -16 -13 -4
C5 2.370 0.718 1.618 -2 -2 24
C6 1.035 0.693 1.664 20 113 48
C7 0.126 0.244 0.569 -1072 5667 1470
O8 -1.197 0.363 1.069 -143 34 44
C9 -2.201 0.001 0.223 -7 6 32
C10 -3.495 0.121 0.733 8 -22 -40
C11 -4.582 -0.222 -0.054 -5 20 32
C12 -4.396 -0.685 -1.356 -6 -2 -5
C13 -3.109 -0.803 -1.854 17 -4 -8
C14 -2.003 -0.464 -1.074 5 6 -7
H15 5.009 0.589 -1.362 9 -10 13
H16 6.271 0.131 -0.182 14 4 4
H17 5.058 -1.063 -0.725 1 -2 -4
H18 2.946 1.064 2.463 2 -13 -2
H19 0.535 1.027 2.565 4 6 1
H20 0.259 0.860 -0.323 -9 128 31
H21 0.315 -0.665 0.317 1193 -5930 -1629
H22 -3.622 0.482 1.743 -1 9 15
H23 -5.580 -0.126 0.350 9 -2 -8
H24 -5.246 -0.950 -1.968 0 -2 4
H25 -2.948 -1.161 -2.861 -4 2 7
H26 -1.011 -0.564 -1.487 4 -9 -5

C[S@](=O)[C@@H](O)CC(=O)CC=O:

atom x y z Fx Fy Fz
C1 0.696 -2.079 -2.248 -7 -1 37
S2 1.164 -0.588 -1.383 14 -29 66
O3 1.277 -0.928 0.068 23 -6 -10
C4 -0.457 0.296 -1.552 -85 -1422 3171
O5 -1.567 -0.531 -1.491 -73 -50 95
C6 -0.433 1.366 -0.458 28 -25 46
C7 -0.592 0.761 0.926 -2 -7 -5
O8 -1.520 0.008 1.160 1 10 -1
C9 0.360 1.182 2.012 -10 16 -12
C10 0.268 0.261 3.203 -3 -10 19
O11 0.114 0.656 4.332 7 -7 -4
H12 0.432 -1.820 -3.272 -1 -5 -17
H13 -0.150 -2.526 -1.734 13 8 -17
H14 1.563 -2.733 -2.233 -5 -4 -1
H15 -0.422 0.721 -2.462 111 1541 -3316
H16 -1.816 -0.611 -0.554 7 -13 -48
H17 0.482 1.954 -0.527 -14 -1 10
H18 -1.284 2.030 -0.618 -13 4 -9
H19 0.135 2.205 2.318 1 -5 3
H20 1.375 1.150 1.614 8 -5 -2
H21 0.371 -0.810 2.975 1 12 -3

C=C(C)CC=C=C[SiH3]:

atom x y z Fx Fy Fz
C1 2.466 2.059 -0.347 8 44 0
C2 1.487 1.167 -0.506 28 -12 65
C3 1.752 -0.277 -0.809 1435 849 3021
C4 0.037 1.563 -0.382 -8 -4 -7
C5 -0.612 0.931 0.826 -43 -20 -3
C6 -1.580 0.053 0.758 45 34 -3
C7 -2.510 -0.866 0.668 -9 -10 5
Si8 -2.063 -2.663 0.558 -18 -9 8
H9 2.250 3.098 -0.137 1 2 0
H10 3.505 1.772 -0.429 1 -5 4
H11 1.302 -0.921 -0.054 33 19 82
H12 1.341 -0.530 -1.690 -1506 -918 -3232
H13 2.819 -0.482 -0.854 12 18 65
H14 -0.508 1.252 -1.275 1 6 -2
H15 -0.037 2.649 -0.306 2 -4 -4
H16 -0.236 1.219 1.801 9 4 10
H17 -3.550 -0.552 0.669 -5 3 -6
H18 -0.595 -2.787 0.586 11 1 2
H19 -2.648 -3.410 1.691 7 0 -7
H20 -2.585 -3.253 -0.691 -2 3 -1

CC/C=C/C=C\C=C/S(C)(=O)=O:

atom x y z Fx Fy Fz
C1 4.422 -2.238 0.510 41 83 93
C2 2.983 -2.331 1.016 3187 3732 3507
C3 2.319 -0.994 1.055 81 92 85
C4 1.203 -0.669 0.385 13 -27 -14
C5 0.618 0.653 0.455 -36 9 -20
C6 -0.500 1.092 -0.169 44 -28 21
C7 -1.304 0.276 -1.052 -26 17 -18
C8 -2.484 0.600 -1.610 18 24 30
S9 -3.350 2.108 -1.358 55 23 -1
C10 -4.079 1.901 0.239 -3 28 2
O11 -2.425 3.202 -1.267 -23 -31 4
O12 -4.407 2.138 -2.325 -25 -1 -25
H13 4.903 -3.215 0.523 3 -11 -7
H14 5.008 -1.567 1.138 20 -16 -26
H15 4.450 -1.853 -0.507 -7 -3 -16
H16 2.988 -2.758 2.021 54 63 74
H17 2.474 -2.925 0.461 -3357 -3931 -3697
H18 2.798 -0.232 1.664 -15 19 4
H19 0.725 -1.427 -0.225 -8 4 -2
H20 1.146 1.361 1.084 1 -2 8
H21 -0.807 2.116 -0.021 -7 9 -3
H22 -0.923 -0.708 -1.298 3 -14 -1
H23 -3.013 -0.078 -2.262 -10 -18 -9
H24 -4.742 1.042 0.218 -8 -16 0
H25 -4.641 2.813 0.429 3 -5 3
H26 -3.289 1.777 0.974 5 -4 6

C#CCC(=O)SCS(C)(=O)=O:

atom x y z Fx Fy Fz
C1 -3.016 1.512 -0.569 -18 -2 14
C2 -2.013 1.552 -1.233 22 6 -13
C3 -0.773 1.571 -2.005 -1 21 22
C4 0.325 0.867 -1.220 16 57 24
O5 1.125 1.451 -0.538 -46 98 -50
S6 0.256 -0.899 -1.387 274 37 168
C7 1.568 -1.334 -0.249 2396 2978 232
S8 0.995 -1.782 1.386 246 312 18
C9 0.187 -0.332 1.982 -2 -21 -17
O10 2.176 -2.004 2.165 -37 -52 35
O11 0.019 -2.819 1.240 -43 -64 -51
H12 -3.910 1.483 0.005 8 1 -6
H13 -0.923 1.076 -2.965 0 -12 -6
H14 -0.444 2.594 -2.179 -6 -10 -4
H15 2.475 -0.253 -0.135 -2963 -3454 -365
H16 2.075 -2.226 -0.612 162 113 -21
H17 0.890 0.495 1.981 -6 -15 -6
H18 -0.120 -0.580 2.995 -10 3 26
H19 -0.683 -0.122 1.365 6 3 -1